**Reaction thermochemistry, calculated (gas phase, 298.15 K, ±0.03 eV)**

| reaction | type | reaction enthalpy (eV) | Gibbs energy of reaction (eV) |
| --- | --- | --- | --- |
| O=[N+]([O-])C1CCCCO1 + ClCl → O=[N+]([O-])C1(Cl)CCCCO1 + Cl | chlorination of a saturated carbon | -1.166 | -1.132 |
| OC1CCCC(C(F)(F)F)O1 + ClCl → OC1CCCC(Cl)(C(F)(F)F)O1 + Cl | chlorination of a saturated carbon | -1.246 | -1.205 |
| OC1CCCC(F)O1 + ClCl → OC1(Cl)CCCC(F)O1 + Cl | chlorination of a saturated carbon | -1.451 | -1.411 |
| OC1CCCC(S)O1 + ClCl → OC1(Cl)CCCC(S)O1 + Cl | chlorination of a saturated carbon | -1.547 | -1.511 |